# Heats of reaction (computed, isolated molecules, 298.15 K, ±0.6 kcal/mol)

reaction	ΔH (kcal/mol)
C#CCC(CN)CC1CC1 + ClCl ⇌ C#CCC(Cl)(CN)CC1CC1 + Cl	-34.2
C#CCC(CN)CC1CC1 + C ⇌ C#CC + CC(CN)CC1CC1	3.2
C#CCC(CN)CC1CC1 + C ⇌ C#CCC(C)CC1CC1 + CN	4.4
C#CCC(CN)CC1CC1 + [H][H] ⇌ C#CCC(CN)CCCC	-35.4
C#CCC(CN)CC1CC1 + [H][H] ⇌ C#CCC(CN)CC(C)C	-36.6
C#CCC(CN)CC1CC1 + [H][H] ⇌ C=CCC(CN)CC1CC1	-38.7
C#CCC(CN)CC1CC1 + ClCl ⇌ C#CCC(CN)CC1(Cl)CC1 + Cl	-31.7
CC(=O)C1CCCC(Cl)O1 + ClCl ⇌ CC(=O)C1CC(Cl)CC(Cl)O1 + Cl	-30.3
CC(=O)C1CCCC(Cl)O1 + CO ⇌ COC(C)(O)C1CCCC(Cl)O1	-10.4
CC(=O)C1CCCC(Cl)O1 + O ⇌ CC(O)(O)C1CCCC(Cl)O1	-7.2
CC(=O)C1CCCC(Cl)O1 + [H][H] ⇌ CC(O)C1CCCC(Cl)O1	-16.9
CC(=O)C1CCCC(Cl)O1 + ClCl ⇌ CC(=O)C1CCC(Cl)C(Cl)O1 + Cl	-26.1
CC(=O)C1CCCC(Cl)O1 + NO ⇌ CC(=NO)C1CCCC(Cl)O1 + O	-11.0
CC(=O)C1CCCC(Cl)O1 + CN ⇌ CN=C(C)C1CCCC(Cl)O1 + O	1.7
CC(=O)C1CCCC(Cl)O1 + C ⇌ CC1CCCC(Cl)O1 + CC=O	6.6